Computed deprotonation enthalpies (isolated molecules, 298.15 K, from a machine-learned potential, ±0.4 kcal/mol)

N#CCCN=C[N+](=O)[O-]

ion formed: atom; deprotonation enthalpy (kcal/mol)
- N#C[CH-]CN=C[N+](=O)[O-]: C; 353.6

N#CCN=CC(=O)O

- N#C[CH-]N=CC(=O)O: C; 325.4
- N#CCN=CC(=O)[O-]: O; 325.7

N#CCN=CCF

- N#C[CH-]N=CCF: C; 345.2

N#CCN=CCN

- N#C[CH-]N=CCN: C; 353.4
- N#CCN=CC[NH-]: N; 379.3